# Reaction enthalpies from bond strengths (computed, isolated molecules, 298.15 K, bond dissociation enthalpies in kJ/mol, ±2 kJ/mol)

NC(=O)CNC(=O)OCC(N)=O + C -> CC(N)=O + CNC(=O)OCC(N)=O; broken C-C in NC(=O)CNC(=O)OCC(N)=O 349, C-H in C 438; formed C-C in CC(N)=O 367, C-H in CNC(=O)OCC(N)=O 395; ΔH 787 - 762 = 25 kJ/mol

NC(=O)CNC(=O)OCC=O + Br -> O=CBr + COC(=O)NCC(N)=O; broken C-C in NC(=O)CNC(=O)OCC=O 344, Br-H in Br 365; formed C-Br in O=CBr 283, C-H in COC(=O)NCC(N)=O 416; ΔH 709 - 699 = 10 kJ/mol

NC(=O)COC(=O)NCC(F)(F)F + Cl -> NCl + O=CCOC(=O)NCC(F)(F)F; broken N-C in NC(=O)COC(=O)NCC(F)(F)F 419, Cl-H in Cl 431; formed N-Cl in NCl 256, C-H in O=CCOC(=O)NCC(F)(F)F 375; ΔH 850 - 631 = 219 kJ/mol

NC(=O)COC(=O)NCS + ClCl -> NC(=O)Cl + O=C(NCS)OCCl; broken C-C in NC(=O)COC(=O)NCS 359, Cl-Cl in ClCl 242; formed C-Cl in NC(=O)Cl 353, C-Cl in O=C(NCS)OCCl 347; ΔH 601 - 700 = -99 kJ/mol